Dissociation curves (computed, isolated molecules, molecules kept rigid in the shapes that they have in contact, zero with the same shapes far apart, machine-learned potential, ±0.4 kJ/mol)

**methyl formate, COC=O and formamide, NC=O, O···H**

distance (Å)	interaction energy (kJ/mol)
1.56	-13.0
1.76	-33.0
1.96	-37.4
2.16	-35.1
2.36	-30.5
2.66	-23.2
2.96	-17.2
3.46	-10.6
3.96	-6.7
4.96	-3.1
5.96	-1.6
7.96	-0.6

**methyl formate, COC=O and fluorine, FF, O···F**

distance (Å)	interaction energy (kJ/mol)
2.26	-1.0
2.46	-5.9
2.66	-6.8
2.86	-6.3
3.06	-5.4
3.36	-3.9
3.66	-2.8
4.16	-1.5
4.66	-0.8
5.66	-0.2
6.66	-0.1
8.66	0.0

**ClCC(Br)CCl and chloromethane, CCl, Br···Cl**

distance (Å)	interaction energy (kJ/mol)
3.67	-9.7
3.87	-14.5
4.07	-15.7
4.27	-14.9
4.47	-13.3
4.77	-10.4
5.07	-7.8
5.57	-4.5
6.07	-2.6
7.07	-0.8
8.07	-0.3
10.07	0.0

**CSCN=C=N and c1cnc[nH]1, S···C**

distance (Å)	interaction energy (kJ/mol)
3.29	-29.1
3.49	-38.2
3.69	-40.5
3.89	-39.0
4.09	-35.7
4.39	-29.7
4.69	-23.9
5.19	-16.2
5.69	-11.0
6.69	-5.5
7.69	-3.0
9.69	-1.2

**CC(O)(O)CF and methanethiol, CS, H···S**

distance (Å)	interaction energy (kJ/mol)
2.04	-12.0
2.24	-22.7
2.44	-25.1
2.64	-23.7
2.84	-20.8
3.14	-16.0
3.44	-11.9
3.94	-7.1
4.44	-4.3
5.44	-1.8
6.44	-0.8
8.44	-0.3

**pyridine, c1ccncc1 and [SiH4], N···Si**

distance (Å)	interaction energy (kJ/mol)
2.60	-6.8
2.80	-12.9
3.00	-14.4
3.20	-13.6
3.40	-11.9
3.70	-9.0
4.00	-6.5
4.50	-3.7
5.00	-2.1
6.00	-0.8
7.00	-0.3
9.00	-0.1